Acidities of Nc1cccc(C=CCC=O)c1, computed (isolated molecules, 298.15 K, ±2 kJ/mol)

ion formed: atom, deprotonation enthalpy (kJ/mol)
- Nc1cccc(C=C[CH-]C=O)c1: C, 1425
- [NH-]c1cccc(C=CCC=O)c1: N, 1510